# Enthalpies of homolysis (computed, gas phase, 298.15 K, ±2 kJ/mol)

## [N-]=[N+]=NCc1ccc(N)cc1

bond	radicals formed	enthalpy of homolysis (kJ/mol)
C-N	[N]=[N+]=[N-] + [CH2]c1ccc(N)cc1	248.7
C-H	[N-]=[N+]=N[CH]c1ccc(N)cc1 + [H]	338.5
N-H	[N-]=[N+]=NCc1ccc([NH])cc1 + [H]	383.2
C-C	[CH2]N=[N+]=[N-] + Nc1cc[c]cc1	399.8
C-N	[N-]=[N+]=NCc1cc[c]cc1 + [NH2]	438.5
C-H	[N-]=[N+]=NCc1[c]cc(N)cc1 + [H]	472.5
C-H	[N-]=[N+]=NCc1c[c]c(N)cc1 + [H]	474.2

## CC(=O)Nc1cnc(O)nc1

bond	radicals formed	enthalpy of homolysis (kJ/mol)
C-N	C[C]=O + [NH]c1cnc(O)nc1	343.5
C-C	[CH3] + O=[C]Nc1cnc(O)nc1	372.6
N-H	CC(=O)[N]c1cnc(O)nc1 + [H]	400.1
O-H	CC(=O)Nc1cnc([O])nc1 + [H]	406.7
C-H	[CH2]C(=O)Nc1cnc(O)nc1 + [H]	410.1
C-H	CC(=O)Nc1[c]nc(O)nc1 + [H]	442.4
C-N	CC([NH])=O + Oc1nc[c]cn1	462.3
C-O	CC(=O)Nc1cn[c]nc1 + [OH]	493.0

## CC(=O)C1COC(C(C)C)C1

bond	radicals formed	enthalpy of homolysis (kJ/mol)
C-C	C[C]=O + CC(C)C1C[CH]CO1	339.4
C-C	[CH3] + CC(C)C1CC([C]=O)CO1	355.5
C-C	CC(=O)C1C[CH]OC1 + C[CH]C	356.2
C-H	CC(=O)[C]1COC(C(C)C)C1 + [H]	369.6
C-C	C[CH]C1CC(C(C)=O)CO1 + [CH3]	375.6
C-H	CC(=O)C1[CH]OC(C(C)C)C1 + [H]	386.4
C-H	CC(=O)C1CO[C](C(C)C)C1 + [H]	392.6
C-H	[CH2]C(=O)C1COC(C(C)C)C1 + [H]	401.8
C-H	C[C](C)C1CC(C(C)=O)CO1 + [H]	411.1
C-H	CC(=O)C1[CH]C(C(C)C)OC1 + [H]	411.3
C-H	[CH2]C(C)C1CC(C(C)=O)CO1 + [H]	426.7

## CSC(C)(C)CC(F)(F)F

bond	radicals formed	enthalpy of homolysis (kJ/mol)
C-S	C[S] + C[C](C)CC(F)(F)F	282.3
C-S	[CH3] + CC(C)([S])CC(F)(F)F	309.8
C-C	CS[C](C)CC(F)(F)F + [CH3]	335.5
C-C	CS[C](C)C + [CH2]C(F)(F)F	346.3
C-H	[CH2]SC(C)(C)CC(F)(F)F + [H]	391.4
C-C	[CH2]C(C)(C)SC + F[C](F)F	407.1
C-H	CSC(C)(C)[CH]C(F)(F)F + [H]	416.4
C-H	[CH2]C(C)(CC(F)(F)F)SC + [H]	422.0
C-F	CSC(C)(C)C[C](F)F + [F]	529.2